Vibrations (calculated, isolated molecules, harmonic):

**C=C[C@@H]1CC[C@@H](C#N)C1=O, C8H9NO**

Vibrational wavenumbers, cm⁻¹: 39, 101, 126, 161, 205, 241, 299, 403, 422, 494, 511, 559, 567, 615, 737, 768, 898, 911, 926, 943, 988, 1017, 1020, 1032, 1077, 1129, 1165, 1184, 1200, 1270, 1284, 1307, 1310, 1329, 1361, 1374, 1459, 1503, 1513, 1693, 1817, 2298, 2984, 3044, 3048, 3068, 3123, 3135, 3154, 3174, 3245
Zero-point energy: 96.1 kcal/mol
Entropy at 298.15 K (vibrations below 60 cm^-1 counted as 60): 399.0 J/(mol K)
Rotational constants (GHz): 2.992, 0.876, 0.711

**C=C[C@@H]1CC[C@H](C#N)C1=O, C8H9NO**

Vibrational wavenumbers, cm⁻¹: 36, 101, 125, 152, 204, 244, 305, 390, 448, 478, 541, 548, 634, 653, 668, 823, 853, 914, 936, 944, 975, 1003, 1025, 1037, 1060, 1122, 1165, 1184, 1202, 1242, 1289, 1298, 1326, 1329, 1350, 1373, 1458, 1500, 1510, 1693, 1817, 2290, 2986, 3054, 3064, 3107, 3125, 3135, 3154, 3174, 3245
Zero-point energy: 96.2 kcal/mol
Entropy at 298.15 K (vibrations below 60 cm^-1 counted as 60): 398.8 J/(mol K)
Rotational constants (GHz): 1.944, 1.027, 0.957

**C=CO[C@@H](/C=C\CO)c1ccc(C)cc1, C13H16O2**

Vibrational wavenumbers, cm⁻¹: 22, 30, 56, 57, 87, 98, 139, 146, 165, 219, 261, 284, 320, 350, 366, 384, 414, 425, 498, 528, 574, 596, 639, 651, 710, 732, 743, 803, 831, 838, 858, 870, 936, 967, 974, 989, 990, 996, 1002, 1011, 1038, 1054, 1065, 1066, 1128, 1138, 1198, 1210, 1223, 1240, 1245, 1272, 1289, 1323, 1334, 1356, 1360, 1372, 1415, 1419, 1441, 1444, 1449, 1497, 1502, 1525, 1553, 1625, 1663, 1680, 1708, 3028, 3040, 3049, 3104, 3107, 3129, 3157, 3159, 3172, 3179, 3180, 3180, 3195, 3207, 3275, 3806
Zero-point energy: 163.5 kcal/mol
Entropy at 298.15 K (vibrations below 60 cm^-1 counted as 60): 524.0 J/(mol K)
Rotational constants (GHz): 0.666, 0.485, 0.333

**O=C1OC[C@@H]1Br, C3H3BrO2**

Vibrational wavenumbers, cm⁻¹: 121, 154, 294, 473, 566, 724, 770, 930, 963, 1004, 1082, 1118, 1165, 1192, 1246, 1349, 1520, 1922, 3104, 3153, 3177
Zero-point energy: 37.2 kcal/mol
Entropy at 298.15 K (vibrations below 60 cm^-1 counted as 60): 328.2 J/(mol K)
Rotational constants (GHz): 4.962, 1.507, 1.224

**O=C(/C=C/c1cccs1)C[N+](=O)[O-], C8H7NO3S**

Vibrational wavenumbers, cm⁻¹: 11, 36, 49, 58, 92, 128, 148, 225, 309, 321, 448, 460, 488, 525, 567, 599, 616, 681, 718, 722, 765, 793, 827, 860, 872, 918, 924, 966, 990, 1008, 1068, 1101, 1173, 1219, 1229, 1269, 1310, 1325, 1350, 1404, 1414, 1450, 1464, 1557, 1609, 1645, 1740, 3114, 3163, 3187, 3190, 3213, 3231, 3255
Zero-point energy: 88.4 kcal/mol
Entropy at 298.15 K (vibrations below 60 cm^-1 counted as 60): 471.4 J/(mol K)
Rotational constants (GHz): 1.426, 0.345, 0.291